Isomers (computed, gas phase, 298.15 K, from a machine-learned potential, ±0.9 kJ/mol)

C11H14N5P

isomer: relative enthalpy (kJ/mol)
- CP(C)c1[nH]ccc1/C=N\c1cncc(N)n1: 23.2
- CP(C)c1[nH]ccc1/C=N/c1cncc(N)n1: 0.0

C5H7ClO2

- O[C@H](/C=C/Cl)[C@H]1CO1: 3.8
- O[C@H](/C=C\Cl)[C@H]1CO1: 3.1
- O[C@H](/C=C/Cl)[C@@H]1CO1: 0.9
- O[C@H](/C=C\Cl)[C@@H]1CO1: 0.0